# Computed reaction enthalpies from bond strengths (gas phase, 298.15 K, bond dissociation enthalpies in kJ/mol, ±2 kJ/mol)

C#CCOCC + O (water) → C#CCO (hydroxymethylacetylene) + CCO (ethanol); broken C-O in C#CCOCC 302.2, O-H in O (water) 496.4; formed C-O in C#CCO (hydroxymethylacetylene) 337.1, O-H in CCO (ethanol) 438.5; ΔH 798.6 - 775.6 = 23.0 kJ/mol

C#Cc1ncc(F)cn1 + O (water) → C#Cc1ncc(O)cn1 + F (hydrogen fluoride); broken C-F in C#Cc1ncc(F)cn1 523.3, O-H in O (water) 496.4; formed C-O in C#Cc1ncc(O)cn1 467.6, F-H in F (hydrogen fluoride) 570.3; ΔH 1019.7 - 1037.9 = -18.2 kJ/mol

CC(C)(C)c1cscn1 + ClCl (chlorine) → CC(C)(Cl)c1cscn1 + CCl (chloromethane); broken C-C in CC(C)(C)c1cscn1 321.7, Cl-Cl in ClCl (chlorine) 242.0; formed C-Cl in CC(C)(Cl)c1cscn1 306.1, C-Cl in CCl (chloromethane) 349.7; ΔH 563.7 - 655.8 = -92.1 kJ/mol

NC(=O)CSCS + Cl (hydrogen chloride) → NC(=O)CSC(S)Cl + [H][H] (hydrogen); broken C-H in NC(=O)CSCS 377.1, Cl-H in Cl (hydrogen chloride) 431.1; formed C-Cl in NC(=O)CSC(S)Cl 294.1, H-H in [H][H] (hydrogen) 435.4; ΔH 808.2 - 729.5 = 78.7 kJ/mol

CC(O)CCC1CC1 + ClCl (chlorine) → CC(O)C(Cl)CC1CC1 + Cl (hydrogen chloride); broken C-H in CC(O)CCC1CC1 418.1, Cl-Cl in ClCl (chlorine) 242.0; formed C-Cl in CC(O)C(Cl)CC1CC1 364.4, H-Cl in Cl (hydrogen chloride) 431.1; ΔH 660.1 - 795.5 = -135.4 kJ/mol

C=C(O)CCC(=O)O + S (hydrogen sulfide) → C=C(O)S + CCC(=O)O (propionic acid); broken C-C in C=C(O)CCC(=O)O 432.3, S-H in S (hydrogen sulfide) 380.5; formed C-S in C=C(O)S 355.4, C-H in CCC(=O)O (propionic acid) 426.3; ΔH 812.8 - 781.7 = 31.1 kJ/mol